## Effects of one substituent (calculated, gas phase, 298.15 K, machine-learned potential, ±2 kJ/mol)

### Bond dissociation enthalpy

| substituent | molecule | product | bond dissociation enthalpy (kJ/mol) |
| --- | --- | --- | --- |
| H | NCCOC(F)(F)F | [NH2] + [CH2]COC(F)(F)F | 366 |
| propynyl | CC#CC(N)COC(F)(F)F | CC#C[CH]COC(F)(F)F + [NH2] | 316 |
| dimethylphosphino | CP(C)C(N)COC(F)(F)F | CP(C)[CH]COC(F)(F)F + [NH2] | 343 |
| cyclopropyl | NC(COC(F)(F)F)C1CC1 | [NH2] + FC(F)(F)OC[CH]C1CC1 | 358 |
| cyano | N#CC(N)COC(F)(F)F | N#C[CH]COC(F)(F)F + [NH2] | 334 |
| chloro | NC(Cl)COC(F)(F)F | [NH2] + FC(F)(F)OC[CH]Cl | 376 |
| aminomethyl | NCC(N)COC(F)(F)F | NC[CH]COC(F)(F)F + [NH2] | 371 |

| substituent | molecule | product | bond dissociation enthalpy (kJ/mol) |
| --- | --- | --- | --- |
| 4-methoxyphenyl | COc1ccc(CSSCCCl)cc1 | [CH2]c1ccc(OC)cc1 + [S]SCCCl | 211 |
| 4-fluorophenyl | Fc1ccc(CSSCCCl)cc1 | [CH2]c1ccc(F)cc1 + [S]SCCCl | 209 |
| bromo | ClCCSSCBr | [S]SCCCl + [CH2]Br | 243 |
| 2-oxopropyl | CC(=O)CCSSCCCl | [CH2]CC(C)=O + [S]SCCCl | 257 |
| acetyl | CC(=O)CSSCCCl | [CH2]C(C)=O + [S]SCCCl | 223 |
| H | CSSCCCl | [CH3] + [S]SCCCl | 250 |

### Hydrolysis of the C(=O)-O bond with O

| substituent | molecule | product | reaction enthalpy (kJ/mol) |
| --- | --- | --- | --- |
| methylthio | CSCOC(=O)CN=[N+]=[N-] | CSCO + [N-]=[N+]=NCC(=O)O | 10 |
| ethyl | CCCOC(=O)CN=[N+]=[N-] | CCCO + [N-]=[N+]=NCC(=O)O | 22 |
| isopropyl | CC(C)COC(=O)CN=[N+]=[N-] | CC(C)CO + [N-]=[N+]=NCC(=O)O | 22 |
| H | COC(=O)CN=[N+]=[N-] | CO + [N-]=[N+]=NCC(=O)O | 22 |
| chloro | [N-]=[N+]=NCC(=O)OCCl | OCCl + [N-]=[N+]=NCC(=O)O | -1 |
| fluoro | [N-]=[N+]=NCC(=O)OCF | OCF + [N-]=[N+]=NCC(=O)O | -1 |
| formyl | [N-]=[N+]=NCC(=O)OCC=O | O=CCO + [N-]=[N+]=NCC(=O)O | 5 |
| hydroxy | [N-]=[N+]=NCC(=O)OCO | OCO + [N-]=[N+]=NCC(=O)O | 15 |